Acidities of COC(=O)C1CCN=N1 (computed, gas phase, 298.15 K, from a machine-learned potential, ±2 kJ/mol)

ion formed          atom  deprotonation enthalpy (kJ/mol)
COC(=O)[C-]1CCN=N1  C     1458